Acidities of COCOCNC(C)=O, computed (gas phase, 298.15 K, machine-learned potential, ±0.02 eV)

ion formed: atom | deprotonation enthalpy (eV)
COCOC[N-]C(C)=O: N | 15.403
[CH2-]C(=O)NCOCOC: C | 16.121